Enthalpies of homolysis, computed (gas phase, 298.15 K, ±0.6 kcal/mol)

**CCc1ccc2cc(N)oc2c1**

bond: radicals formed, enthalpy of homolysis (kcal/mol)
C-H: CCc1ccc2[c]c(N)oc2c1 + [H], 120.8
C-H: CCc1[c]c2oc(N)cc2cc1 + [H], 114.7
C-H: CCc1c[c]c2cc(N)oc2c1 + [H], 113.2
C-H: CCc1[c]cc2cc(N)oc2c1 + [H], 112.9
C-N: CCc1ccc2c[c]oc2c1 + [NH2], 112.5
C-C: [CH2]C + Nc1cc2cc[c]cc2o1, 102.3
C-H: [CH2]Cc1ccc2cc(N)oc2c1 + [H], 101.7
C-H: C[CH]c1ccc2cc(N)oc2c1 + [H], 86.2
N-H: CCc1ccc2cc([NH])oc2c1 + [H], 79.1
C-C: [CH3] + [CH2]c1ccc2cc(N)oc2c1, 76.2

**CCc1ccc2cc(NC(C)=O)oc2c1**

C-H: CCc1ccc2[c]c(NC(C)=O)oc2c1 + [H], 121.6
C-N: CCc1ccc2c[c]oc2c1 + CC([NH])=O, 118.4
C-H: CCc1[c]c2oc(NC(C)=O)cc2cc1 + [H], 114.8
C-H: CCc1c[c]c2cc(NC(C)=O)oc2c1 + [H], 113.4
C-H: CCc1[c]cc2cc(NC(C)=O)oc2c1 + [H], 113.0
C-C: [CH2]C + CC(=O)Nc1cc2cc[c]cc2o1, 102.4
C-H: [CH2]Cc1ccc2cc(NC(C)=O)oc2c1 + [H], 101.7
C-H: [CH2]C(=O)Nc1cc2ccc(CC)cc2o1 + [H], 97.5
C-C: CCc1ccc2cc(N[C]=O)oc2c1 + [CH3], 89.5
C-H: C[CH]c1ccc2cc(NC(C)=O)oc2c1 + [H], 86.6
N-H: CCc1ccc2cc([N]C(C)=O)oc2c1 + [H], 85.7
C-C: [CH3] + [CH2]c1ccc2cc(NC(C)=O)oc2c1, 76.3
C-N: CCc1ccc2cc([NH])oc2c1 + C[C]=O, 71.3